Chain link cut from silver chloride, Ag20Cl20, calculated:

Root-mean-square spreads of the atoms along three axes (Å): as cut 6.8 × 5.9 × 0.0, relaxed 3.2 × 2.6 × 1.9

Energy released: 19.7 eV, ±2%

As cut (Å):
Cl -10.78 -2.68 -0.01
Ag -10.80 -0.00 -0.02
Cl -10.79 2.68 0.00
Cl -8.07 -5.37 -0.03
Ag -8.12 -2.71 -0.01
Cl -8.08 -0.01 -0.02
Ag -8.07 2.71 -0.01
Cl -8.13 5.39 -0.03
Ag -8.11 8.12 0.02
Cl -5.36 -8.09 -0.03
Ag -5.39 -5.38 0.04
Ag -5.40 -0.03 -0.01
Ag -5.36 5.40 0.04
Cl -5.40 8.08 -0.00
Ag -2.72 -8.11 0.03
Cl -2.68 -0.02 0.02
Ag -2.69 8.12 -0.02
Cl -2.70 10.81 -0.01
Cl 0.03 -8.09 0.01
Ag -0.01 -0.01 -0.02
Cl -0.00 8.09 -0.04
Ag 0.00 10.81 0.02
Ag 2.70 -8.12 -0.04
Cl 2.70 -0.00 0.00
Ag 2.73 8.12 0.00
Cl 2.71 10.81 0.04
Cl 5.39 -8.09 0.02
Ag 5.39 -5.38 0.00
Ag 5.44 -0.04 -0.02
Ag 5.41 5.37 0.01
Cl 5.40 8.11 0.02
Cl 8.06 -5.42 0.03
Ag 8.10 -2.71 -0.00
Cl 8.10 -0.02 0.03
Ag 8.09 2.70 -0.01
Cl 8.12 5.40 -0.02
Ag 8.09 8.11 0.01
Cl 10.80 -2.71 -0.01
Ag 10.77 -0.01 -0.02
Cl 10.81 2.70 -0.02

Relaxed (Å):
Cl (-5.14, -1.11, -3.29); Ag (-5.41, 0.68, -1.80); Cl (-5.80, 2.33, -0.15); Cl (-0.46, -0.45, -3.40); Ag (-2.82, -0.75, -3.27); Cl (-2.24, -0.44, 1.47); Ag (-4.12, 0.94, 0.88); Cl (-3.45, 3.18, 2.58); Ag (-1.50, 4.34, 3.46); Cl (-1.14, -3.15, -0.56); Ag (0.60, -2.61, -2.10); Ag (-1.04, 1.67, 2.08); Ag (1.67, 4.32, 2.47); Cl (-0.02, 6.31, 3.20); Ag (0.27, -2.54, 1.31); Cl (0.46, 2.53, 3.99); Ag (-1.40, 6.21, 1.25); Cl (-3.05, 6.21, -0.49); Cl (1.71, -2.05, 3.22); Ag (-1.19, -0.14, -0.87); Cl (-0.22, 3.54, 0.41); Ag (-1.28, 5.37, -1.86); Ag (3.33, -2.58, 1.33); Cl (-2.46, 2.12, -1.90); Ag (1.92, 4.98, -1.38); Cl (0.53, 4.93, -3.34); Cl (3.17, -5.01, 0.72); Ag (3.04, -3.92, -1.34); Ag (0.02, 2.30, -2.33); Ag (-3.23, 3.63, 0.04); Cl (3.23, 5.01, 0.62); Cl (2.71, -2.64, -3.33); Ag (2.82, -0.47, -1.99); Cl (1.22, -0.03, 0.28); Ag (1.61, 0.44, 3.08); Cl (2.54, 2.01, -2.36); Ag (2.41, 2.49, 0.18); Cl (4.86, -1.44, -0.43); Ag (4.31, 0.30, 1.02); Cl (3.69, 2.00, 2.51)

* * *

Ladder cut from table salt, Na19Cl19:

Root-mean-square spreads of the atoms along three axes (Å): as cut 6.6 × 4.2 × 0.0, relaxed 3.8 × 3.3 × 1.8

Energy released: 11.8 eV, ±2%

* * *

Pretzel cut from silicon carbide, C25H84Si24, heated, 1.5 ps at each temperature:

| temperature (K) | bonds left from before heating | pieces | outcome |
| --- | --- | --- | --- |
| 300 | 100% | 1 | holds its shape |
| 700 | 100% | 1 | holds its shape |
| 1100 | 100% | 1 | holds its shape |
| 1600 | 100% | 1 | holds its shape |
| 2200 | 100% | 1 | bends but holds |

* * *

Table cut from different solids and heated, 1.5 ps at each temperature:

{"cut from": "calcium oxide", "atoms": "Ca17O17", "300 K": "loses its shape without heat", "700 K": "loses its shape without heat", "1100 K": "loses its shape without heat", "1600 K": "loses its shape without heat", "2200 K": "loses its shape without heat"}
{"cut from": "silver chloride", "atoms": "Ag16Cl16", "300 K": "loses its shape without heat", "700 K": "loses its shape without heat", "1100 K": "loses its shape without heat", "1600 K": "loses its shape without heat", "2200 K": "loses its shape without heat"}
{"cut from": "table salt", "atoms": "Na19Cl19", "300 K": "loses its shape without heat", "700 K": "loses its shape without heat", "1100 K": "loses its shape without heat", "1600 K": "loses its shape without heat", "2200 K": "loses its shape without heat"}
{"cut from": "silicon", "atoms": "H22Si16", "300 K": "bends but holds", "700 K": "bends but holds", "1100 K": "bends but holds", "1600 K": "bends but holds", "2200 K": "bends but holds"}
{"cut from": "magnesium oxide", "atoms": "Mg18O18", "300 K": "folds up", "700 K": "folds up", "1100 K": "folds up", "1600 K": "bends but holds", "2200 K": "rearranges"}
{"cut from": "silver", "atoms": "Ag40", "300 K": "loses its shape without heat", "700 K": "loses its shape without heat", "1100 K": "loses its shape without heat", "1600 K": "loses its shape without heat", "2200 K": "loses its shape without heat"}
{"cut from": "potassium bromide", "atoms": "K20Br20", "300 K": "loses its shape without heat", "700 K": "loses its shape without heat", "1100 K": "loses its shape without heat", "1600 K": "loses its shape without heat", "2200 K": "loses its shape without heat"}
{"cut from": "copper", "atoms": "Cu58", "300 K": "loses its shape without heat", "700 K": "loses its shape without heat", "1100 K": "loses its shape without heat", "1600 K": "loses its shape without heat", "2200 K": "loses its shape without heat"}
{"cut from": "silicon carbide", "atoms": "C16H32Si12", "300 K": "bends but holds", "700 K": "bends but holds", "1100 K": "bends but holds", "1600 K": "bends but holds", "2200 K": "bends but holds"}
{"cut from": "gold", "atoms": "Au36", "300 K": "loses its shape without heat", "700 K": "loses its shape without heat", "1100 K": "loses its shape without heat", "1600 K": "loses its shape without heat", "2200 K": "loses its shape without heat"}
{"cut from": "lithium fluoride", "atoms": "Li19F19", "300 K": "loses its shape without heat", "700 K": "loses its shape without heat", "1100 K": "loses its shape without heat", "1600 K": "loses its shape without heat", "2200 K": "loses its shape without heat"}